Conformers of CC(=O)OC/C=C/c1cccc(S(C)(=O)=O)c1, calculated (gas phase, atoms numbered as in the SMILES, hydrogens last, ±0.4 kJ/mol):

conformer: shape | ΔE (kJ/mol)
1: C1-C2-O4-C5 179°; C2-O4-C5-C6 77°; O4-C5-C6-C7 116°; C6-C7-C8-C9 -14°; C11-C12-S13-C14 88° | 0.00
2: C1-C2-O4-C5 176°; C2-O4-C5-C6 -83°; O4-C5-C6-C7 113°; C6-C7-C8-C9 -171°; C11-C12-S13-C14 -87° | 0.21
3: C1-C2-O4-C5 176°; C2-O4-C5-C6 -83°; O4-C5-C6-C7 116°; C6-C7-C8-C9 -169°; C11-C12-S13-C14 91° | 0.99
4: C1-C2-O4-C5 -179°; C2-O4-C5-C6 77°; O4-C5-C6-C7 112°; C6-C7-C8-C9 164°; C11-C12-S13-C14 -94° | 1.22
5: C1-C2-O4-C5 -180°; C2-O4-C5-C6 175°; O4-C5-C6-C7 124°; C6-C7-C8-C9 166°; C11-C12-S13-C14 88° | 1.75